Enthalpies of isomers, computed (gas phase, 298.15 K)

**C11H12BFO2 (±0.7 kcal/mol)**

isomer	relative enthalpy (kcal/mol)
OB(O)/C=C/[C@H]1C[C@@H]1c1ccc(F)cc1	1.1
OB(O)/C=C(\c1ccc(F)cc1)C1CC1	0.0

**C12H13NO4 (±0.3 kcal/mol)**

isomer	relative enthalpy (kcal/mol)
N#Cc1ccc(C[C@H](O)[C@H](O)CC(=O)O)cc1	1.0
N#Cc1ccc(C[C@H](O)[C@@H](O)CC(=O)O)cc1	0.0

**C15H15NO2 (±0.3 kcal/mol)**

isomer	relative enthalpy (kcal/mol)
C=C[C@H](C[C@@H](C=C)c1ccc(C#N)cc1)C(=O)O	0.0
C=C[C@@H](C[C@@H](C=C)C(=O)O)c1ccc(C#N)cc1	0.0

**C8H12O2 (±0.5 kcal/mol)**

isomer	relative enthalpy (kcal/mol)
C[C@H]1C=CCC[C@@H]1C(=O)O	0.0
O=C[C@H]1C=CCC[C@@H]1CO	26.9
CC(=O)CC1=C[C@H]1CCO	68.6
CC(C)[C@H]1C=C1CC(=O)O	49.6
O=C(O)C[C@H]1C=CCCC1	1.4